**Heats of reaction (calculated, gas phase, 298.15 K, from a machine-learned potential, ±0.03 eV)**

| reaction | type | reaction enthalpy (eV) | Gibbs energy of reaction (eV) |
| --- | --- | --- | --- |
| CC(C(=O)O)c1ccccc1 + chlorine, ClCl -> O=C(O)C(CCl)c1ccccc1 + hydrogen chloride, Cl | chlorination of a saturated carbon | -1.211 | -1.187 |
| CC(C(=O)O)c1ccccc1 -> ethylbenzene, CCc1ccccc1 + carbon dioxide, O=C=O | loss of carbon dioxide | -0.280 | -0.756 |
| CC(C(=O)O)c1ccccc1 + chlorine, ClCl -> CC(Cl)(C(=O)O)c1ccccc1 + hydrogen chloride, Cl | chlorination of a saturated carbon | -1.117 | -1.071 |
| CC(C(=O)O)c1ccccc1 + methane, C -> ethane, CC + carboxymethylbenzene, O=C(O)Cc1ccccc1 | exchange of groups with methane | 0.189 | 0.138 |
| CC(C(=O)O)c1ccccc1 + nitric acid, O[N+](=O)[O-] -> CC(C(=O)O)c1ccccc1[N+](=O)[O-] + water, O | nitration of the aromatic ring with nitric acid | -1.187 | -1.113 |
| CC(C(=O)O)c1ccccc1 + methanol, CO -> COC(=O)C(C)c1ccccc1 + water, O | esterification with methanol | -0.223 | -0.165 |
| CC(C(=O)O)c1ccccc1 + chlorine, ClCl -> CC(C(=O)O)c1ccc(Cl)cc1 + hydrogen chloride, Cl | chlorination of the aromatic ring | -1.271 | -1.251 |
| CC(C(=O)O)c1ccccc1 + chlorine, ClCl -> CC(C(=O)O)c1cccc(Cl)c1 + hydrogen chloride, Cl | chlorination of the aromatic ring | -1.274 | -1.246 |
| CC(C)c1cccc(C(C)C)n1 + nitric acid, O[N+](=O)[O-] -> CC(C)c1cc([N+](=O)[O-])cc(C(C)C)n1 + water, O | nitration of the aromatic ring with nitric acid | -1.267 | -1.204 |
| CC(C)c1cccc(C(C)C)n1 + chlorine, ClCl -> CC(C)c1cccc(C(C)CCl)n1 + hydrogen chloride, Cl | chlorination of a saturated carbon | -1.256 | -1.252 |
| CC(C)c1cccc(C(C)C)n1 + nitric acid, O[N+](=O)[O-] -> CC(C)c1ccc([N+](=O)[O-])c(C(C)C)n1 + water, O | nitration of the aromatic ring with nitric acid | -1.155 | -1.104 |
| CC(C)c1cccc(C(C)C)n1 + methane, C -> ethane, CC + CCc1cccc(C(C)C)n1 | exchange of groups with methane | 0.191 | 0.122 |
| CC(C)c1cccc(C(C)C)n1 + chlorine, ClCl -> CC(C)c1ccc(Cl)c(C(C)C)n1 + hydrogen chloride, Cl | chlorination of the aromatic ring | -1.229 | -1.220 |
| CC(C)c1cccc(C(C)C)n1 + chlorine, ClCl -> CC(C)c1cc(Cl)cc(C(C)C)n1 + hydrogen chloride, Cl | chlorination of the aromatic ring | -1.297 | -1.273 |
| CC(C)c1cccc(C(C)C)n1 + chlorine, ClCl -> CC(C)c1cccc(C(C)(C)Cl)n1 + hydrogen chloride, Cl | chlorination of a saturated carbon | -1.345 | -1.309 |
| O=S(=O)(NCS)c1cccc(O)c1 + chlorine, ClCl -> O=S(=O)(NCS)c1cccc(O)c1Cl + hydrogen chloride, Cl | chlorination of the aromatic ring | -1.135 | -1.087 |
| O=S(=O)(NCS)c1cccc(O)c1 + chlorine, ClCl -> O=S(=O)(NC(S)Cl)c1cccc(O)c1 + hydrogen chloride, Cl | chlorination of a saturated carbon | -1.244 | -1.196 |
| O=S(=O)(NCS)c1cccc(O)c1 + chlorine, ClCl -> O=S(=O)(NCS)c1ccc(Cl)c(O)c1 + hydrogen chloride, Cl | chlorination of the aromatic ring | -1.289 | -1.255 |
| O=S(=O)(NCS)c1cccc(O)c1 + nitric acid, O[N+](=O)[O-] -> O=[N+]([O-])c1c(O)cccc1S(=O)(=O)NCS + water, O | nitration of the aromatic ring with nitric acid | -1.107 | -1.003 |
| O=S(=O)(NCS)c1cccc(O)c1 + nitric acid, O[N+](=O)[O-] -> O=[N+]([O-])c1cc(O)cc(S(=O)(=O)NCS)c1 + water, O | nitration of the aromatic ring with nitric acid | -1.198 | -1.128 |